## Calculated tautomeric equilibria (gas phase, 298.15 K, ±0.014 to 0.03 eV)

tautomer A: tautomer B | ΔH (A to B) (eV) | ΔG (A to B) (eV)
COCCC(C)OC(C)=O: C=C(O)OC(C)CCOC | 1.144 | 1.225
COc1ccc(CC(=O)OC(C)C)cc1: COc1ccc(C=C(O)OC(C)C)cc1 | 1.005 | 1.005
CSCC(=O)OC(C)C: CSC=C(O)OC(C)C | 1.091 | 1.090
CSCC(C)OC(=O)Cc1ccco1: CSCC(C)OC(O)=Cc1ccco1 | 0.833 | 0.833
CSCC(C)OC(C)=O: C=C(O)OC(C)CSC | 1.169 | 1.196
Cc1ccc(CC(=O)OC(C)CCC#N)cc1: Cc1ccc(C=C(O)OC(C)CCC#N)cc1 | 1.039 | 1.039
C#CCCC(=O)OC=C: C#CCC=C(O)OC=C | 1.111 | 1.117
C=COC(=O)CBr: C=COC(O)=CBr | 1.006 | 1.003
C=COC(=O)CC#N: C=COC(O)=CC#N | 0.704 | 0.705
C=COC(=O)CC(=C)C: C=COC(O)=CC(=C)C | 1.006 | 1.018
C=COC(=O)CC(=O)OC: C=COC(=O)C=C(O)OC | 0.350 | 0.404
C=COC(=O)CC(=O)OC: C=COC(O)=CC(=O)OC | 0.354 | 0.402
C=COC(=O)CC(C)(C)C: C=COC(O)=CC(C)(C)C | 1.230 | 1.225